A distorted molecule: calculated positions (Å), displacements from the relaxed shape (Å), forces (eV/Å, ±0.009) and work on the way back, half of force times distance (eV); atoms in the order of the SMILES, hydrogens last

## C#CCc1cccc(C(C)(C)C)c1

atom x y z dx dy dz Fx Fy Fz work
C1 2.546 0.028 -3.393 0.000 0.000 0.000 -0.009 -0.029 0.024 0.000
C2 2.284 -0.901 -2.670 0.000 0.000 0.000 0.018 0.011 -0.025 0.000
C3 1.968 -2.024 -1.793 0.000 0.000 0.000 0.019 0.059 -0.050 0.000
C4 0.971 -1.715 -0.693 0.000 0.000 0.000 0.284 0.017 -0.362 0.000
C5 0.521 -2.763 0.112 0.000 0.000 0.000 1.531 0.389 -1.929 0.000
C6 -0.343 -2.429 1.071 0.035 0.080 -0.062 -2.272 -4.945 3.955 0.360
C7 -0.840 -1.214 1.364 0.000 0.000 0.000 -0.232 2.302 -0.295 0.000
C8 -0.408 -0.155 0.572 0.000 0.000 0.000 -0.110 0.455 0.012 0.000
C9 -0.889 1.278 0.770 0.000 0.000 0.000 0.027 0.037 -0.052 0.000
C10 -1.848 1.406 1.951 0.000 0.000 0.000 -0.017 -0.031 -0.021 0.000
C11 0.314 2.193 1.026 0.000 0.000 0.000 -0.018 -0.002 0.028 0.000
C12 -1.618 1.744 -0.496 0.000 0.000 0.000 0.015 0.016 0.024 0.000
C13 0.503 -0.432 -0.457 0.000 0.000 0.000 0.031 0.030 -0.026 0.000
H14 2.780 0.840 -4.035 0.000 0.000 0.000 0.000 0.004 -0.002 0.000
H15 2.896 -2.385 -1.343 0.000 0.000 0.000 -0.013 -0.001 0.004 0.000
H16 1.583 -2.845 -2.401 0.000 0.000 0.000 0.001 0.007 0.011 0.000
H17 0.874 -3.771 -0.067 0.000 0.000 0.000 -0.141 0.029 0.169 0.000
H18 -0.730 -3.321 1.756 0.000 0.000 0.000 0.813 1.861 -1.429 0.000
H19 -1.543 -1.047 2.167 0.000 0.000 0.000 0.067 -0.199 -0.028 0.000
H20 -1.375 1.105 2.886 0.000 0.000 0.000 0.005 0.002 0.011 0.000
H21 -2.158 2.446 2.052 0.000 0.000 0.000 0.000 0.005 0.007 0.000
H22 -2.745 0.803 1.808 0.000 0.000 0.000 0.014 0.010 0.002 0.000
H23 1.009 2.184 0.187 0.000 0.000 0.000 0.009 -0.001 -0.004 0.000
H24 0.856 1.876 1.918 0.000 0.000 0.000 -0.006 0.010 -0.013 0.000
H25 -0.023 3.220 1.175 0.000 0.000 0.000 0.008 -0.010 -0.002 0.000
H26 -0.966 1.704 -1.367 0.000 0.000 0.000 0.007 0.000 -0.009 0.000
H27 -2.485 1.114 -0.694 0.000 0.000 0.000 -0.015 -0.001 -0.005 0.000
H28 -1.959 2.774 -0.375 0.000 0.000 0.000 -0.005 -0.011 0.001 0.000
H29 0.858 0.368 -1.093 0.000 0.000 0.000 -0.011 -0.014 0.008 0.000

Sum of the work: 0.360 eV. Energy above the relaxed shape: 0.379 eV